# Computed conformers of C[C@H]1CCc2nc(N)ncc2[C@H]1[C@H](CC(F)F)c1cncs1 (gas phase, atoms numbered as in the SMILES, hydrogens last, from a machine-learned potential, ±0.004 eV)

conformer	shape	energy above the lowest (eV)
1	N6-C7-N8-H31 -165°; C11-C12-C13-C14 -77°; C12-C13-C14-C15 167°; C13-C14-C15-F16 178°; C12-C13-C18-C19 -115°	0.000
2	N6-C7-N8-H31 -163°; C11-C12-C13-C14 -22°; C12-C13-C14-C15 178°; C13-C14-C15-F16 -176°; C12-C13-C18-C19 51°	0.008
3	N6-C7-N8-H31 -164°; C11-C12-C13-C14 -21°; C12-C13-C14-C15 76°; C13-C14-C15-F16 166°; C12-C13-C18-C19 -133°	0.020
4	N6-C7-N8-H31 18°; C11-C12-C13-C14 -158°; C12-C13-C14-C15 59°; C13-C14-C15-F16 42°; C12-C13-C18-C19 109°	0.040
5	N6-C7-N8-H31 -18°; C11-C12-C13-C14 36°; C12-C13-C14-C15 148°; C13-C14-C15-F16 55°; C12-C13-C18-C19 93°	0.041